Vibrations of C=C(CO/C=C/OC(C)=O)OC, C8H12O4 (calculated, gas phase, harmonic):

Vibrational wavenumbers, cm⁻¹: 21, 25, 52, 67, 91, 115, 148, 174, 243, 259, 271, 334, 368, 377, 410, 465, 502, 582, 599, 620, 682, 738, 800, 828, 890, 925, 936, 945, 1013, 1015, 1058, 1070, 1107, 1152, 1186, 1228, 1236, 1278, 1287, 1311, 1330, 1345, 1411, 1418, 1430, 1481, 1486, 1488, 1502, 1502, 1518, 1711, 1728, 1809, 3028, 3039, 3067, 3098, 3108, 3142, 3163, 3184, 3189, 3220, 3258, 3283
Zero-point energy: 122.0 kcal/mol
Entropy at 298.15 K (vibrations below 60 cm^-1 counted as 60): 488.7 J/(mol K)
Rotational constants (GHz): 1.459, 0.461, 0.382